## Dissociation curves (computed, gas phase, molecules kept rigid in the shapes that they have in contact, zero with the same shapes far apart, machine-learned potential, ±0.1 kcal/mol)

### CSCCBr and chloromethane (CCl), Br···Cl

distance (Å),energy (kcal/mol)
3.62,-2.9
3.82,-3.8
4.02,-4.1
4.22,-3.9
4.42,-3.6
4.72,-3.1
5.02,-2.6
5.52,-1.8
6.02,-1.3
7.02,-0.7
8.02,-0.3
10.02,-0.1

### C[C@@H](Br)CCO and trimethylamine (CN(C)C), H···N

distance (Å),energy (kcal/mol)
1.48,-3.8
1.68,-9.1
1.88,-10.3
2.08,-9.6
2.28,-8.4
2.58,-6.4
2.88,-4.7
3.38,-2.8
3.88,-1.7
4.88,-0.7
5.88,-0.3
7.88,-0.1

### acetic acid (CC(=O)O) and methyl formate (COC=O), H···O

distance (Å),energy (kcal/mol)
1.37,-2.4
1.57,-9.3
1.77,-10.7
1.97,-9.9
2.17,-8.5
2.47,-6.3
2.77,-4.5
3.27,-2.7
3.77,-1.6
4.77,-0.7
5.77,-0.3
7.77,-0.1

### CC(=O)OCF and uracil (O=c1cc[nH]c(=O)[nH]1), O···H

distance (Å),energy (kcal/mol)
1.47,-3.7
1.67,-9.3
1.87,-10.5
2.07,-9.9
2.27,-8.6
2.57,-6.7
2.87,-5.0
3.37,-3.2
3.87,-2.2
4.87,-1.1
5.87,-0.6
7.87,-0.3

### dimethyl sulfide (CSC) and tetrahydrofuran (C1CCOC1), S···C

distance (Å),energy (kcal/mol)
3.37,-2.0
3.57,-4.0
3.77,-4.4
3.97,-4.2
4.17,-3.7
4.47,-2.8
4.77,-2.1
5.27,-1.2
5.77,-0.8
6.77,-0.3
7.77,-0.2
9.77,-0.1

### C#CF and methanethiol (CS), H···S

distance (Å),energy (kcal/mol)
2.34,-1.1
2.54,-2.3
2.74,-2.6
2.94,-2.5
3.14,-2.1
3.44,-1.6
3.74,-1.2
4.24,-0.7
4.74,-0.5
5.74,-0.2
6.74,-0.1
8.74,0.0